Computed bonds broken and formed (gas phase, 298.15 K, bond dissociation enthalpies in kJ/mol, ±1.9 kJ/mol):

ClC1CCN=N1 + ClCl (chlorine) → ClC1CC(Cl)N=N1 + Cl (hydrogen chloride); broken C-H in ClC1CCN=N1 363, Cl-Cl in ClCl (chlorine) 242; formed C-Cl in ClC1CC(Cl)N=N1 286, H-Cl in Cl (hydrogen chloride) 431; ΔH 605 - 717 = -112 kJ/mol

FC1CCN=N1 + Cl (hydrogen chloride) → FC1N=NCC1Cl + [H][H] (hydrogen); broken C-H in FC1CCN=N1 417, Cl-H in Cl (hydrogen chloride) 431; formed C-Cl in FC1N=NCC1Cl 339, H-H in [H][H] (hydrogen) 435; ΔH 848 - 774 = 74 kJ/mol

N#CC1CCN=N1 + N (ammonia) → N#CN + C1CN=NC1; broken C-C in N#CC1CCN=N1 428, N-H in N (ammonia) 449; formed C-N in N#CN 489, C-H in C1CN=NC1 359; ΔH 877 - 848 = 29 kJ/mol